Computed conformers (isolated molecules, atoms numbered as in the SMILES, hydrogens last, ±0.4 kJ/mol):

**O=C(Cc1ccccc1)OCc1ccncc1**

| conformer | shape | energy above the lowest (kJ/mol) |
| --- | --- | --- |
| 1 | O1-C2-C3-C4 102°; C2-C3-C4-C5 -72°; O1-C2-O10-C11 -9°; C2-O10-C11-C12 -75°; O10-C11-C12-C13 151° | 0.00 |
| 2 | O1-C2-C3-C4 -99°; C2-C3-C4-C5 62°; O1-C2-O10-C11 16°; C2-O10-C11-C12 73°; O10-C11-C12-C13 -117° | 1.83 |
| 3 | O1-C2-C3-C4 110°; C2-C3-C4-C5 -84°; O1-C2-O10-C11 -5°; C2-O10-C11-C12 -155°; O10-C11-C12-C13 -143° | 5.23 |
| 4 | O1-C2-C3-C4 110°; C2-C3-C4-C5 -88°; O1-C2-O10-C11 -3°; C2-O10-C11-C12 -162°; O10-C11-C12-C13 39° | 5.30 |
| 5 | O1-C2-C3-C4 -106°; C2-C3-C4-C5 -92°; O1-C2-O10-C11 3°; C2-O10-C11-C12 165°; O10-C11-C12-C13 -35° | 5.39 |

**NC(=O)[C@H]1CO[C@H](C2CC2)C1**

| conformer | shape | energy above the lowest (kJ/mol) |
| --- | --- | --- |
| 1 | H12-N1-C2-O3 -178°; N1-C2-C4-C5 -35°; O6-C7-C8-C9 37°; hydrogen bond N1-H···O6 2.12 Å | 0.00 |
| 2 | H12-N1-C2-O3 -5°; N1-C2-C4-C5 -40°; O6-C7-C8-C9 82°; hydrogen bond N1-H···O6 2.10 Å | 0.58 |
| 3 | H12-N1-C2-O3 -174°; N1-C2-C4-C5 98°; O6-C7-C8-C9 154° | 2.82 |
| 4 | H12-N1-C2-O3 -7°; N1-C2-C4-C5 -47°; O6-C7-C8-C9 -162°; hydrogen bond N1-H···O6 2.13 Å | 4.01 |

**NC(=O)[C@H]1CO[C@@H](C2CC2)C1**

| conformer | shape | energy above the lowest (kJ/mol) |
| --- | --- | --- |
| 1 | H12-N1-C2-O3 -6°; N1-C2-C4-C5 -45°; O6-C7-C8-C9 -81°; hydrogen bond N1-H···O6 2.13 Å | 0.00 |
| 2 | H12-N1-C2-O3 -5°; N1-C2-C4-C5 -46°; O6-C7-C8-C9 154°; hydrogen bond N1-H···O6 2.15 Å | 2.08 |
| 3 | H12-N1-C2-O3 1°; N1-C2-C4-C5 -44°; O6-C7-C8-C9 34°; hydrogen bond N1-H···O6 2.28 Å | 3.92 |
| 4 | H12-N1-C2-O3 -179°; N1-C2-C4-C5 120°; O6-C7-C8-C9 37° | 7.58 |

**COS(=O)(=O)OCCCl**

| conformer | shape | energy above the lowest (kJ/mol) |
| --- | --- | --- |
| 1 | C1-O2-S3-O4 40°; O2-S3-O6-C7 -85°; S3-O6-C7-C8 69°; O6-C7-C8-Cl9 61° | 0.00 |
| 2 | C1-O2-S3-O4 176°; O2-S3-O6-C7 -72°; S3-O6-C7-C8 163°; O6-C7-C8-Cl9 -69° | 0.36 |
| 3 | C1-O2-S3-O4 -40°; O2-S3-O6-C7 74°; S3-O6-C7-C8 93°; O6-C7-C8-Cl9 66° | 5.35 |
| 4 | C1-O2-S3-O4 43°; O2-S3-O6-C7 162°; S3-O6-C7-C8 -91°; O6-C7-C8-Cl9 -61° | 7.34 |
| 5 | C1-O2-S3-O4 -62°; O2-S3-O6-C7 75°; S3-O6-C7-C8 94°; O6-C7-C8-Cl9 176° | 8.46 |

**CSc1cccc(S(=O)(=O)NCCO)c1**

| conformer | shape | energy above the lowest (kJ/mol) |
| --- | --- | --- |
| 1 | C1-S2-C3-C4 -179°; C6-C7-S8-O9 31°; C7-S8-N11-C12 56°; S8-N11-C12-C13 77°; N11-C12-C13-O14 -82°; hydrogen bond O14-H···O9 1.90 Å | 0.00 |
| 2 | C1-S2-C3-C4 -180°; C6-C7-S8-O9 -31°; C7-S8-N11-C12 54°; S8-N11-C12-C13 58°; N11-C12-C13-O14 51°; hydrogen bond O14-H···O10 2.26 Å | 3.85 |
| 3 | C1-S2-C3-C4 178°; C6-C7-S8-O9 -17°; C7-S8-N11-C12 161°; S8-N11-C12-C13 57°; N11-C12-C13-O14 48°; hydrogen bond O14-H···O9 2.17 Å | 4.11 |
| 4 | C1-S2-C3-C4 178°; C6-C7-S8-O9 -154°; C7-S8-N11-C12 -76°; S8-N11-C12-C13 -86°; N11-C12-C13-O14 80°; hydrogen bond O14-H···O10 1.93 Å | 5.42 |
| 5 | C1-S2-C3-C4 67°; C6-C7-S8-O9 -17°; C7-S8-N11-C12 -63°; S8-N11-C12-C13 -174°; N11-C12-C13-O14 -61° | 8.38 |

**CC(=O)N/C=C/c1ccco1**

| conformer | shape | energy above the lowest (kJ/mol) |
| --- | --- | --- |
| 1 | C1-C2-N4-C5 178°; C2-N4-C5-C6 -180°; C5-C6-C7-C8 -180° | 0.00 |
| 2 | C1-C2-N4-C5 0°; C2-N4-C5-C6 180°; C5-C6-C7-C8 180° | 3.05 |
| 3 | C1-C2-N4-C5 177°; C2-N4-C5-C6 1°; C5-C6-C7-C8 -179° | 4.03 |
| 4 | C1-C2-N4-C5 -178°; C2-N4-C5-C6 180°; C5-C6-C7-C8 0° | 4.28 |
| 5 | C1-C2-N4-C5 0°; C2-N4-C5-C6 180°; C5-C6-C7-C8 0° | 10.70 |